## Geometry (computed, isolated molecules, Å, at the energy minimum)

36
C14H13F3N4OS
N 3.6076 1.0067 -3.6485
H -0.2505 1.3546 0.0391
H 0.1196 -0.5301 -2.3697
C 2.8623 1.0734 -4.7103
H -0.1347 2.6025 -2.1158
H -1.6888 0.1058 0.9465
C -1.6320 -0.9243 0.6026
C 0.1307 -0.9047 2.5122
H 0.0553 1.9768 3.9794
N 2.9314 1.3878 -2.5211
C -1.4041 -1.0070 -0.8850
H -2.3309 -0.1848 -2.7357
C 1.0831 -1.5542 3.2853
C 1.6288 -0.8270 4.3318
N -0.2450 0.3541 2.7512
C -1.9084 0.0907 -1.7817
C 0.3434 0.9665 -0.7894
H -1.4303 -2.0150 -1.2729
C -0.5033 -1.6246 1.3517
F -3.0789 -1.5892 2.3344
H 1.3700 -2.5711 3.0663
F -3.9829 -0.8387 0.5257
S 1.2581 1.6100 -4.4210
H 2.3749 -1.2587 4.9854
H 1.2463 0.5253 -0.3612
O -0.1051 -2.7187 1.0264
C -2.9548 -1.5494 0.9984
C 1.6988 1.7314 -2.7567
F -3.0925 -2.7974 0.5513
H 3.2226 0.8148 -5.6924
N 1.2706 0.4335 4.5899
H -2.3875 0.9303 -1.2962
H 1.2527 2.9033 -1.0704
C 0.3511 0.9557 3.7808
C 0.7528 2.1475 -1.6752
C -0.4301 -0.0757 -1.5550
SMILES: O=C(c1ccncn1)[C@@H]([C@H]1C[C@H]1CCc1nncs1)C(F)(F)F

41
C16H22N2O
H 0.1796 -3.1241 -0.8129
C -0.1389 -2.4139 -0.0467
H -2.6690 1.1858 2.5347
C 1.5394 -0.4820 2.1085
H 0.9006 -3.7615 1.2502
C 0.0546 -1.0191 -0.6331
H 2.0410 2.1780 -3.5530
C -0.8323 -0.8415 -1.8413
C -0.8008 1.3832 -4.8725
C -1.4819 0.0049 1.1655
C 0.6719 1.8724 1.8926
N 0.7623 0.7966 -2.7249
H -0.0516 -2.5867 2.1102
H -2.0253 2.0813 1.1690
O -1.8714 -1.4438 -2.0127
H 1.7985 0.7912 0.4239
C 0.9998 0.5750 1.1421
C -0.5946 1.7585 2.7408
H 2.4481 -0.0647 2.5507
H -0.8086 2.7200 3.2102
C -1.2500 0.4484 -3.9533
C 0.6195 -2.7074 1.2567
H -1.3908 1.6430 -5.7416
H -1.2037 -2.5958 0.0965
H 1.0806 -0.8969 -0.9834
H 0.8421 -0.6267 2.9383
C -1.7871 1.3058 1.9038
H 2.4849 -2.3866 2.2463
H 1.5192 2.1616 2.5183
C -0.4152 0.1832 -2.8754
C -0.2274 0.1742 0.3111
H -0.4357 1.0461 3.5542
C 1.0890 1.6778 -3.6699
H -2.1943 -0.0636 -4.0524
H -2.3256 -0.2826 0.5341
H -1.3430 -0.8010 1.8900
N 0.3719 2.0091 -4.7425
H -0.4130 1.0430 -0.3337
H 0.5308 2.6727 1.1600
H 2.4657 -1.7568 0.6179
C 1.8608 -1.8574 1.5238
SMILES: O=C(c1ccncn1)[C@@H]1CCCC[C@@H]2CCCC[C@@H]21